**Tautomeric equilibria, computed (gas phase, 298.15 K, ±3 kJ/mol)**

| tautomer A | tautomer B | ΔH (A to B) (kJ/mol) | ΔG (A to B) (kJ/mol) |
| --- | --- | --- | --- |
| COC(=O)c1ccc(C2CC2)cc1C(=O)OC | COC(=O)C1C=C(C2=CC2)C=CC1=C(O)OC | 289 | 287 |
| COC(=O)c1ccc(C2CC2)cc1C(=O)OC | COC(=O)C1=C(C(=O)OC)CC(C2=CC2)C=C1 | 247 | 241 |
| COC(=O)c1ccc(C2CC2)cc1C(=O)OC | COC(=O)C1=CC(C2=CC2)=CCC1C(=O)OC | 208 | 204 |
| COC(=O)c1ccc(C2CC2)cc1C(=O)OC | COC(=O)C1=CC=C(C2=CC2)CC1C(=O)OC | 200 | 197 |